Calculated bonds broken and formed (gas phase, 298.15 K, bond dissociation enthalpies in kJ/mol, ±3 kJ/mol)

O=S(=O)(CCc1ccccc1)NCS + OO -> O=S(=O)(CCO)NCS + Oc1ccccc1; broken C-C in O=S(=O)(CCc1ccccc1)NCS 433.5, O-O in OO 209.5; formed C-O in O=S(=O)(CCO)NCS 399.2, C-O in Oc1ccccc1 465.9; ΔH 643.0 - 865.1 = -222.1 kJ/mol